Geometry of CP(C)/C(O)=C/C(=O)CB(O)O, C6H12BO4P (computed, isolated molecules, Å, at the energy minimum):

Rotational constants (GHz): 2.015, 0.320, 0.288

24
C6H12BO4P
H 0.25 0.37 -3.22
H -0.69 0.06 -1.09
H -4.36 -2.76 2.29
H 3.87 1.97 -2.08
B -2.84 -1.62 1.98
O -0.10 -0.59 2.08
H 1.43 -0.41 1.54
C -2.25 -0.45 1.08
C 1.27 -0.03 -0.28
C 3.25 1.64 -1.25
H -2.58 0.48 1.57
C -0.09 -0.11 -0.21
H -2.68 -0.44 0.08
P 2.23 0.21 -1.82
O -2.15 -2.14 3.02
H 2.63 2.47 -0.91
C 0.99 1.08 -2.86
H 1.51 1.48 -3.72
C -0.75 -0.39 1.03
O -4.08 -2.08 1.68
O 2.05 -0.22 0.78
H -1.28 -1.72 3.08
H 3.89 1.31 -0.44
H 0.50 1.89 -2.33